Enthalpies of isomers, computed (gas phase, 298.15 K)

C9H18 (±0.4 kcal/mol)

| isomer | enthalpy above the lowest of these (kcal/mol) |
| --- | --- |
| C=CCC[C@H](C)C(C)C | 5.0 |
| CC[C@H]1CC[C@@H]1C(C)C | 5.1 |
| CCC(C)(C)CC1CC1 | 9.6 |
| C=C[C@H](C)CC(C)(C)C | 2.9 |
| CC/C=C/CC(C)(C)C | 0.0 |

C5H8N2O (±0.18 kcal/mol)

| isomer | enthalpy above the lowest of these (kcal/mol) |
| --- | --- |
| N#C[C@H](N)C[C@@H]1CO1 | 0.0 |
| N#C[C@H](N)C[C@H]1CO1 | 0.3 |